**Bond lengths and angles (calculated, isolated molecules, atoms numbered as in the SMILES, hydrogens last)**

C#C[C@@H]1C[C@@H](Sc2onnc2CCC)C[C@@H](C(C)=O)O1

| bond | length (Å) |
| --- | --- |
| C1#C2 | 1.205 |
| C2-C3 | 1.471 |
| C3-C4 | 1.531 |
| C4-C5 | 1.522 |
| C5-S6 | 1.825 |
| S6-C7 | 1.735 |
| C7:O8 | 1.347 |
| O8:N9 | 1.417 |
| N9:N10 | 1.258 |
| N10:C11 | 1.381 |
| C11-C12 | 1.485 |
| C12-C13 | 1.529 |
| C13-C14 | 1.521 |
| C5-C15 | 1.520 |
| C15-C16 | 1.518 |
| C16-C17 | 1.523 |
| C17-C18 | 1.501 |
| C17=O19 | 1.211 |
| C16-O20 | 1.421 |
| O20-C3 | 1.422 |
| C11:C7 | 1.359 |
| C1-H21 | 1.062 |
| C3-H22 | 1.089 |
| C4-H23 | 1.092 |
| C4-H24 | 1.090 |
| C5-H25 | 1.091 |
| C12-H26 | 1.091 |
| C12-H27 | 1.092 |
| C13-H28 | 1.091 |
| C13-H29 | 1.092 |
| C14-H30 | 1.090 |
| C14-H31 | 1.088 |
| C14-H32 | 1.091 |
| C15-H33 | 1.089 |
| C15-H34 | 1.093 |
| C16-H35 | 1.100 |
| C18-H36 | 1.085 |
| C18-H37 | 1.089 |
| C18-H38 | 1.089 |

| angle | value (degrees) |
| --- | --- |
| C1-C2-C3 | 178.7 |
| C2-C3-C4 | 111.6 |
| C2-C3-O20 | 111.4 |
| C4-C3-O20 | 110.7 |
| C3-C4-C5 | 109.7 |
| C4-C5-S6 | 107.4 |
| C4-C5-C15 | 110.1 |
| S6-C5-C15 | 111.9 |
| C5-S6-C7 | 99.2 |
| S6-C7-O8 | 119.4 |
| S6-C7-C11 | 132.0 |
| O8-C7-C11 | 108.6 |
| C7-O8-N9 | 106.1 |
| O8-N9-N10 | 108.5 |

C#C[C@@H]1C[C@@H](Sc2onnc2CCC)C[C@H](C(C)=O)O1

| bond | length (Å) |
| --- | --- |
| C1#C2 | 1.204 |
| C2-C3 | 1.460 |
| C3-C4 | 1.525 |
| C4-C5 | 1.525 |
| C5-S6 | 1.835 |
| S6-C7 | 1.732 |
| C7:O8 | 1.341 |
| O8:N9 | 1.433 |
| N9:N10 | 1.254 |
| N10:C11 | 1.381 |
| C11-C12 | 1.484 |
| C12-C13 | 1.529 |
| C13-C14 | 1.520 |
| C5-C15 | 1.527 |
| C15-C16 | 1.521 |
| C16-C17 | 1.524 |
| C17-C18 | 1.500 |
| C17=O19 | 1.210 |
| C16-O20 | 1.417 |
| O20-C3 | 1.425 |
| C11:C7 | 1.360 |
| C1-H21 | 1.062 |
| C3-H22 | 1.097 |
| C4-H23 | 1.090 |
| C4-H24 | 1.092 |
| C5-H25 | 1.088 |
| C12-H26 | 1.092 |
| C12-H27 | 1.091 |
| C13-H28 | 1.091 |
| C13-H29 | 1.092 |
| C14-H30 | 1.088 |
| C14-H31 | 1.090 |
| C14-H32 | 1.090 |
| C15-H33 | 1.092 |
| C15-H34 | 1.089 |
| C16-H35 | 1.101 |
| C18-H36 | 1.089 |
| C18-H37 | 1.090 |
| C18-H38 | 1.085 |

| angle | value (degrees) |
| --- | --- |
| C1-C2-C3 | 177.8 |
| C2-C3-C4 | 111.4 |
| C2-C3-O20 | 108.2 |
| C4-C3-O20 | 110.5 |
| C3-C4-C5 | 111.2 |
| C4-C5-S6 | 112.6 |
| C4-C5-C15 | 110.5 |
| S6-C5-C15 | 107.2 |
| C5-S6-C7 | 99.7 |
| S6-C7-O8 | 120.0 |
| S6-C7-C11 | 131.0 |
| O8-C7-C11 | 109.0 |
| C7-O8-N9 | 105.8 |
| O8-N9-N10 | 108.1 |

C#C[C@@H]1C[C@H]([N+](=O)[O-])[C@@H](OC)c2c1nsc2O

| bond | length (Å) |
| --- | --- |
| C1#C2 | 1.204 |
| C2-C3 | 1.461 |
| C3-C4 | 1.535 |
| C4-C5 | 1.527 |
| C5-N6 | 1.501 |
| N6=O7 | 1.221 |
| N6-O8 | 1.222 |
| C5-C9 | 1.526 |
| C9-O10 | 1.421 |
| O10-C11 | 1.426 |
| C9-C12 | 1.496 |
| C12:C13 | 1.416 |
| C13:N14 | 1.315 |
| N14:S15 | 1.652 |
| S15:C16 | 1.712 |
| C16-O17 | 1.338 |
| C13-C3 | 1.510 |
| C16:C12 | 1.374 |
| C1-H18 | 1.062 |
| C3-H19 | 1.095 |
| C4-H20 | 1.091 |
| C4-H21 | 1.089 |
| C5-H22 | 1.088 |
| C9-H23 | 1.097 |
| C11-H24 | 1.089 |
| C11-H25 | 1.086 |
| C11-H26 | 1.091 |
| O17-H27 | 0.971 |

| angle | value (degrees) |
| --- | --- |
| C1-C2-C3 | 177.6 |
| C2-C3-C4 | 110.3 |
| C2-C3-C13 | 112.8 |
| C4-C3-C13 | 109.9 |
| C3-C4-C5 | 111.2 |
| C4-C5-N6 | 107.3 |
| C4-C5-C9 | 110.5 |
| N6-C5-C9 | 110.8 |
| C5-N6-O7 | 117.4 |
| C5-N6-O8 | 117.2 |
| O7-N6-O8 | 125.3 |
| C5-C9-O10 | 114.2 |
| C5-C9-C12 | 107.4 |
| O10-C9-C12 | 107.0 |

C#C[C@@H]1C[C@H]([N+](=O)[O-])[C@H](OC)c2c1nsc2O

| bond | length (Å) |
| --- | --- |
| C1#C2 | 1.204 |
| C2-C3 | 1.461 |
| C3-C4 | 1.538 |
| C4-C5 | 1.516 |
| C5-N6 | 1.508 |
| N6=O7 | 1.221 |
| N6-O8 | 1.217 |
| C5-C9 | 1.523 |
| C9-O10 | 1.413 |
| O10-C11 | 1.414 |
| C9-C12 | 1.500 |
| C12:C13 | 1.422 |
| C13:N14 | 1.316 |
| N14:S15 | 1.650 |
| S15:C16 | 1.717 |
| C16-O17 | 1.349 |
| C13-C3 | 1.513 |
| C16:C12 | 1.371 |
| C1-H18 | 1.061 |
| C3-H19 | 1.095 |
| C4-H20 | 1.086 |
| C4-H21 | 1.088 |
| C5-H22 | 1.091 |
| C9-H23 | 1.093 |
| C11-H24 | 1.091 |
| C11-H25 | 1.085 |
| C11-H26 | 1.093 |
| O17-H27 | 0.960 |

| angle | value (degrees) |
| --- | --- |
| C1-C2-C3 | 177.9 |
| C2-C3-C4 | 110.7 |
| C2-C3-C13 | 112.5 |
| C4-C3-C13 | 111.2 |
| C3-C4-C5 | 109.7 |
| C4-C5-N6 | 111.9 |
| C4-C5-C9 | 111.5 |
| N6-C5-C9 | 107.6 |
| C5-N6-O7 | 115.8 |
| C5-N6-O8 | 118.7 |
| O7-N6-O8 | 125.5 |
| C5-C9-O10 | 105.4 |
| C5-C9-C12 | 107.5 |
| O10-C9-C12 | 113.1 |

C#C[C@@H]1C[C@@]1([C@@H](C)O)[Si](C)(C)CN(C)C

| bond | length (Å) |
| --- | --- |
| C1#C2 | 1.206 |
| C2-C3 | 1.439 |
| C3-C4 | 1.505 |
| C4-C5 | 1.511 |
| C5-C6 | 1.525 |
| C6-C7 | 1.522 |
| C6-O8 | 1.412 |
| C5-Si9 | 1.876 |
| Si9-C10 | 1.873 |
| Si9-C11 | 1.872 |
| Si9-C12 | 1.892 |
| C12-N13 | 1.466 |
| N13-C14 | 1.458 |
| N13-C15 | 1.454 |
| C5-C3 | 1.531 |
| C1-H16 | 1.061 |
| C3-H17 | 1.081 |
| C4-H18 | 1.082 |
| C4-H19 | 1.082 |
| C6-H20 | 1.092 |
| C7-H21 | 1.090 |
| C7-H22 | 1.091 |
| C7-H23 | 1.089 |
| O8-H24 | 0.977 |
| C10-H25 | 1.092 |
| C10-H26 | 1.088 |
| C10-H27 | 1.092 |
| C11-H28 | 1.090 |
| C11-H29 | 1.092 |
| C11-H30 | 1.091 |
| C12-H31 | 1.095 |
| C12-H32 | 1.104 |
| C14-H33 | 1.089 |
| C14-H34 | 1.099 |
| C14-H35 | 1.088 |
| C15-H36 | 1.087 |
| C15-H37 | 1.100 |
| C15-H38 | 1.089 |

| angle | value (degrees) |
| --- | --- |
| C1-C2-C3 | 179.0 |
| C2-C3-C4 | 119.7 |
| C2-C3-C5 | 120.9 |
| C4-C3-C5 | 59.7 |
| C3-C4-C5 | 61.0 |
| C4-C5-C6 | 114.8 |
| C4-C5-Si9 | 115.7 |
| C4-C5-C3 | 59.3 |
| C6-C5-Si9 | 121.0 |
| C6-C5-C3 | 115.4 |
| Si9-C5-C3 | 115.5 |
| C5-C6-C7 | 112.5 |
| C5-C6-O8 | 112.1 |
| C7-C6-O8 | 110.9 |